Vibrations (computed, isolated molecules, harmonic)

CN(C)[C@H]1C[C@H]2COC[C@]2(Cl)N1CCO, C10H19ClN2O2

Harmonic vibrations (cm^-1): 45, 70, 100, 110, 150, 154, 164, 199, 223, 236, 250, 266, 281, 299, 324, 357, 365, 392, 444, 472, 502, 536, 564, 606, 649, 657, 679, 795, 843, 882, 896, 928, 954, 976, 1007, 1023, 1037, 1070, 1073, 1087, 1107, 1114, 1126, 1136, 1157, 1172, 1187, 1198, 1210, 1237, 1246, 1254, 1272, 1289, 1314, 1321, 1328, 1342, 1347, 1374, 1384, 1402, 1429, 1438, 1450, 1458, 1479, 1484, 1491, 1496, 1509, 1514, 1516, 1518, 1525, 1529, 1531, 2980, 2991, 3009, 3014, 3016, 3022, 3025, 3056, 3066, 3081, 3085, 3089, 3089, 3121, 3129, 3132, 3138, 3156, 3550
Zero-point energy: 186.3 kcal/mol
Entropy at 298.15 K (vibrations below 60 cm^-1 counted as 60): 508.6 J/(mol K)
Rotational constants (GHz): 0.842, 0.420, 0.371

CN(C)[C@H]1C[C@@H]2COC[C@@]2(Cl)N1CCO, C10H19ClN2O2

Harmonic vibrations (cm^-1): 49, 64, 105, 130, 145, 165, 180, 214, 228, 237, 243, 263, 296, 305, 323, 364, 400, 421, 444, 474, 506, 544, 575, 621, 684, 713, 797, 812, 848, 886, 898, 926, 937, 986, 1012, 1019, 1031, 1060, 1072, 1075, 1108, 1115, 1123, 1133, 1152, 1167, 1190, 1204, 1206, 1232, 1244, 1248, 1256, 1277, 1294, 1319, 1325, 1342, 1345, 1371, 1392, 1405, 1408, 1424, 1432, 1439, 1469, 1482, 1491, 1494, 1504, 1512, 1514, 1517, 1524, 1527, 1530, 2975, 2979, 2996, 3012, 3019, 3022, 3032, 3064, 3080, 3083, 3085, 3086, 3090, 3120, 3129, 3129, 3134, 3141, 3484
Zero-point energy: 186.4 kcal/mol
Entropy at 298.15 K (vibrations below 60 cm^-1 counted as 60): 503.4 J/(mol K)
Rotational constants (GHz): 0.826, 0.426, 0.360

CN(C)[C@H]1C[C@H]2Nc3ccccc3[C@H]2CC[C@H]1Br, C15H21BrN2

Harmonic vibrations (cm^-1): 38, 48, 66, 108, 128, 134, 172, 190, 231, 245, 267, 272, 293, 300, 322, 341, 365, 406, 424, 452, 492, 496, 511, 549, 566, 583, 614, 634, 710, 736, 742, 761, 790, 827, 861, 863, 874, 896, 918, 942, 948, 984, 996, 1016, 1040, 1058, 1070, 1077, 1095, 1106, 1121, 1125, 1141, 1160, 1164, 1169, 1186, 1208, 1220, 1230, 1235, 1252, 1265, 1279, 1305, 1308, 1324, 1340, 1343, 1352, 1359, 1371, 1388, 1395, 1405, 1420, 1445, 1448, 1473, 1480, 1486, 1487, 1501, 1504, 1507, 1516, 1526, 1531, 1645, 1660, 2948, 2970, 2973, 2989, 3006, 3034, 3042, 3054, 3064, 3070, 3085, 3085, 3109, 3110, 3112, 3131, 3170, 3180, 3193, 3206, 3584
Zero-point energy: 212.9 kcal/mol
Entropy at 298.15 K (vibrations below 60 cm^-1 counted as 60): 537.9 J/(mol K)
Rotational constants (GHz): 0.670, 0.181, 0.168

CN(C)[C@H]1C[C@H]2Nc3ccccc3[C@@H]2CC[C@@H]1Br, C15H21BrN2

Harmonic vibrations (cm^-1): 33, 42, 88, 107, 118, 144, 186, 199, 226, 239, 252, 269, 277, 310, 317, 326, 363, 408, 424, 439, 464, 480, 528, 544, 565, 602, 613, 655, 705, 728, 747, 766, 795, 826, 842, 868, 888, 904, 910, 938, 947, 984, 999, 1033, 1042, 1062, 1074, 1085, 1099, 1115, 1120, 1130, 1145, 1156, 1170, 1182, 1188, 1204, 1212, 1228, 1244, 1273, 1275, 1292, 1294, 1307, 1319, 1332, 1343, 1353, 1368, 1388, 1393, 1407, 1412, 1428, 1441, 1449, 1474, 1478, 1488, 1495, 1496, 1501, 1505, 1511, 1522, 1526, 1643, 1662, 2942, 2946, 2959, 2973, 3022, 3041, 3048, 3063, 3072, 3076, 3079, 3089, 3095, 3105, 3123, 3130, 3174, 3179, 3192, 3206, 3571
Zero-point energy: 213.0 kcal/mol
Entropy at 298.15 K (vibrations below 60 cm^-1 counted as 60): 536.3 J/(mol K)
Rotational constants (GHz): 0.584, 0.198, 0.173

CN(C)[C@H]1C[C@H]2O[C@H](CC(=O)[C@H]3C[C@H]3S(C)(=O)=O)O[C@@](C)(CF)[C@@H]21, C16H26FNO5S

Harmonic vibrations (cm^-1): 30, 37, 40, 57, 60, 67, 79, 94, 111, 133, 156, 176, 188, 200, 204, 218, 222, 229, 236, 260, 263, 277, 284, 319, 322, 329, 348, 357, 363, 395, 420, 442, 448, 474, 481, 513, 523, 529, 558, 570, 613, 618, 653, 675, 731, 778, 791, 810, 846, 853, 862, 912, 924, 934, 937, 964, 972, 976, 985, 989, 1006, 1021, 1044, 1061, 1066, 1072, 1073, 1078, 1084, 1108, 1122, 1124, 1131, 1140, 1145, 1157, 1166, 1170, 1182, 1198, 1222, 1227, 1232, 1242, 1257, 1259, 1276, 1281, 1316, 1321, 1332, 1343, 1348, 1359, 1368, 1377, 1386, 1410, 1414, 1423, 1429, 1438, 1440, 1449, 1456, 1468, 1470, 1476, 1488, 1490, 1492, 1500, 1501, 1504, 1507, 1508, 1518, 1761, 2934, 2939, 2944, 3043, 3050, 3058, 3059, 3062, 3066, 3070, 3076, 3081, 3082, 3116, 3123, 3127, 3129, 3139, 3145, 3150, 3151, 3165, 3174, 3191, 3211, 3250
Zero-point energy: 262.8 kcal/mol
Entropy at 298.15 K (vibrations below 60 cm^-1 counted as 60): 691.7 J/(mol K)
Rotational constants (GHz): 0.364, 0.149, 0.130

CN(C)[C@H]1C[C@@H]2OCC[C@H]2N1, C8H16N2O

Harmonic vibrations (cm^-1): 64, 106, 123, 165, 252, 260, 285, 297, 336, 373, 396, 467, 529, 564, 620, 655, 680, 793, 835, 873, 888, 921, 936, 961, 986, 1019, 1043, 1072, 1096, 1116, 1119, 1143, 1174, 1179, 1187, 1192, 1219, 1235, 1247, 1257, 1286, 1294, 1323, 1334, 1372, 1384, 1404, 1421, 1434, 1440, 1441, 1470, 1489, 1498, 1505, 1509, 1519, 1530, 1531, 2948, 2966, 2980, 2992, 3025, 3050, 3069, 3070, 3078, 3086, 3101, 3116, 3125, 3128, 3142, 3549
Zero-point energy: 153.4 kcal/mol
Entropy at 298.15 K (vibrations below 60 cm^-1 counted as 60): 414.7 J/(mol K)
Rotational constants (GHz): 2.589, 0.688, 0.638